Geometry, computed (gas phase, Å, at the energy minimum)

27
C8H16O3
O -1.116 -0.394 1.317
H 1.103 0.144 -2.095
O 1.207 1.296 1.763
H 0.208 -1.720 -0.672
H 2.109 -2.152 -2.232
H -2.179 -1.727 0.130
C -0.012 2.000 2.028
C 0.250 1.415 0.717
C -1.692 -1.672 1.104
C -2.276 1.251 -0.632
C -0.373 0.116 0.238
H -1.923 2.252 -0.375
H 0.104 3.069 2.157
H -0.689 1.491 2.698
H -2.845 1.303 -1.556
H 3.232 -1.734 -0.941
H 1.253 -1.182 0.648
H 3.333 -0.913 -2.497
H 0.553 2.069 -0.094
H 2.231 0.553 -0.810
C 1.670 -0.269 -1.259
C 2.643 -1.325 -1.762
H -2.434 -1.804 1.886
C 0.704 -0.852 -0.236
H -0.948 -2.465 1.183
O -1.199 0.363 -0.880
H -2.915 0.885 0.172

Structure: CCCC(OC)(OC)[C@H]1CO1

28
C7H16O4S
O -1.410 0.024 -0.770
H -0.415 1.181 2.057
H -0.950 -3.209 -0.657
C -0.176 -0.391 -0.297
H 2.396 -0.421 -1.404
O 0.627 -2.199 1.441
C -1.557 -2.800 0.143
H 1.763 2.431 2.165
C -0.029 1.706 1.186
H 2.130 -1.819 -0.326
H -2.383 1.089 -2.171
H -0.898 1.868 -1.594
O -1.461 -0.988 2.009
H -1.802 -3.561 0.880
H 2.060 -2.018 -2.090
H 1.121 1.260 -0.581
C 0.696 0.724 0.272
O 0.435 -1.126 -1.323
H 1.289 3.375 0.755
C 1.843 -1.348 -1.263
H -0.800 0.475 -2.703
H -2.454 -2.322 -0.237
C -1.353 0.918 -1.877
H 0.395 3.536 2.265
H 1.532 0.270 0.805
S -0.614 -1.599 1.028
H -0.895 2.118 0.670
C 0.907 2.826 1.617

Structure: CCCC(OC)(OC)S(C)(=O)=O

35
C13H17F3O2
H -2.609 -2.060 -2.967
C 4.634 0.461 0.741
H -0.381 2.446 1.631
H 0.440 -1.254 1.767
H -1.048 0.469 -1.963
C -3.066 -0.638 1.167
H 0.618 1.950 -1.049
H -1.919 3.284 1.329
C 1.123 1.255 -0.394
C 0.372 0.339 0.343
C 3.145 0.397 0.576
H -1.894 1.774 2.268
C 1.021 -0.546 1.197
C 2.505 1.289 -0.280
H -1.215 -3.136 -3.045
C -1.088 -1.633 -1.484
H -1.512 -2.281 -0.715
C -1.510 -0.194 -1.230
C -1.525 -2.108 -2.863
H 3.083 1.999 -0.853
H -3.374 -1.317 0.369
F 4.987 1.303 1.725
F 5.156 -0.731 1.048
H -1.090 -1.484 -3.645
O -1.664 1.635 0.205
H 2.910 -1.207 1.977
O -1.659 -0.470 1.193
H -2.589 -0.082 -1.354
H -3.337 -1.073 2.124
H -0.004 -1.716 -1.391
C -1.137 0.326 0.156
C 2.407 -0.517 1.315
F 5.244 0.890 -0.370
C -1.446 2.313 1.433
H -3.577 0.316 1.041

Structure: CCCC(OC)(OC)c1ccc(C(F)(F)F)cc1

36
C13H20O3
C -1.897 1.391 2.056
C -0.525 1.132 -2.814
H -1.491 1.341 -5.901
H -2.598 1.162 -4.524
H 1.443 -3.826 0.604
C -1.229 -0.101 -0.873
H 0.346 -1.696 2.511
C 1.157 0.682 3.283
C 2.157 -3.142 1.064
H -2.812 1.286 2.631
H -1.239 2.112 2.543
C -1.397 0.223 -2.217
C 1.738 -1.694 0.857
H 3.136 -3.338 0.629
H 2.208 -3.384 2.126
C -0.213 0.463 -0.112
O -1.307 0.102 2.017
C 0.497 1.706 -2.059
H -1.917 -0.796 -0.409
H 1.160 2.411 -2.539
C 0.369 -1.414 1.457
H -1.483 -0.160 -4.950
H 1.780 -0.205 3.405
O -0.594 1.519 -4.116
C -1.604 0.924 -4.906
H 1.721 -1.459 -0.209
O 0.864 0.931 1.920
C -0.067 0.044 1.340
H 0.246 0.562 3.869
H -2.134 1.751 1.054
H 1.706 1.550 3.638
C 0.650 1.374 -0.722
H -0.390 -2.021 0.960
H -2.200 -0.232 -2.775
H 1.441 1.823 -0.142
H 2.476 -1.026 1.305

Structure: CCCC(OC)(OC)c1ccc(OC)cc1